**Conformers (computed, gas phase, atoms numbered as in the SMILES, hydrogens last, ±0.4 kJ/mol)**

**C=C/C=C\CNC(C)=O**

{"conformer": "1", "shape": "C1-C2-C3-C4 -178°; C3-C4-C5-N6 -120°; C4-C5-N6-C7 -126°; C5-N6-C7-C8 180°", "relative_energy_kj_per_mol": 0.0}
{"conformer": "2", "shape": "C1-C2-C3-C4 -179°; C3-C4-C5-N6 120°; C4-C5-N6-C7 91°; C5-N6-C7-C8 -173°", "relative_energy_kj_per_mol": 0.0}
{"conformer": "3", "shape": "C1-C2-C3-C4 -180°; C3-C4-C5-N6 127°; C4-C5-N6-C7 -76°; C5-N6-C7-C8 -12°", "relative_energy_kj_per_mol": 9.3}
{"conformer": "4", "shape": "C1-C2-C3-C4 -41°; C3-C4-C5-N6 -136°; C4-C5-N6-C7 -103°; C5-N6-C7-C8 179°", "relative_energy_kj_per_mol": 10.0}
{"conformer": "5", "shape": "C1-C2-C3-C4 -179°; C3-C4-C5-N6 -117°; C4-C5-N6-C7 -156°; C5-N6-C7-C8 11°", "relative_energy_kj_per_mol": 11.7}

**C=C/C=C/CP(C)C**

{"conformer": "1", "shape": "C1-C2-C3-C4 -180°; C3-C4-C5-P6 111°; C4-C5-P6-C7 -175°", "relative_energy_kj_per_mol": 0.0}
{"conformer": "2", "shape": "C1-C2-C3-C4 -180°; C3-C4-C5-P6 -101°; C4-C5-P6-C7 56°", "relative_energy_kj_per_mol": 0.9}
{"conformer": "3", "shape": "C1-C2-C3-C4 180°; C3-C4-C5-P6 -105°; C4-C5-P6-C7 -167°", "relative_energy_kj_per_mol": 4.0}
{"conformer": "4", "shape": "C1-C2-C3-C4 -33°; C3-C4-C5-P6 -112°; C4-C5-P6-C7 74°", "relative_energy_kj_per_mol": 12.4}
{"conformer": "5", "shape": "C1-C2-C3-C4 -33°; C3-C4-C5-P6 -102°; C4-C5-P6-C7 -45°", "relative_energy_kj_per_mol": 13.2}

**C=C/C=C/CS**

{"conformer": "1", "shape": "C1-C2-C3-C4 180°; C3-C4-C5-S6 -117°; C4-C5-S6-H14 57°", "relative_energy_kj_per_mol": 0.0}
{"conformer": "2", "shape": "C1-C2-C3-C4 180°; C3-C4-C5-S6 -113°; C4-C5-S6-H14 -62°", "relative_energy_kj_per_mol": 4.7}
{"conformer": "3", "shape": "C1-C2-C3-C4 -179°; C3-C4-C5-S6 114°; C4-C5-S6-H14 163°", "relative_energy_kj_per_mol": 5.0}
{"conformer": "4", "shape": "C1-C2-C3-C4 179°; C3-C4-C5-S6 -2°; C4-C5-S6-H14 -67°", "relative_energy_kj_per_mol": 5.2}
{"conformer": "5", "shape": "C1-C2-C3-C4 180°; C3-C4-C5-S6 0°; C4-C5-S6-H14 -179°", "relative_energy_kj_per_mol": 9.1}

**C=C/C=C\CS**

{"conformer": "1", "shape": "C1-C2-C3-C4 -180°; C3-C4-C5-S6 -111°; C4-C5-S6-H14 56°", "relative_energy_kj_per_mol": 0.0}
{"conformer": "2", "shape": "C1-C2-C3-C4 -179°; C3-C4-C5-S6 -108°; C4-C5-S6-H14 -60°", "relative_energy_kj_per_mol": 4.6}
{"conformer": "3", "shape": "C1-C2-C3-C4 -41°; C3-C4-C5-S6 108°; C4-C5-S6-H14 -48°", "relative_energy_kj_per_mol": 11.4}
{"conformer": "4", "shape": "C1-C2-C3-C4 -44°; C3-C4-C5-S6 -128°; C4-C5-S6-H14 60°", "relative_energy_kj_per_mol": 12.4}
{"conformer": "5", "shape": "C1-C2-C3-C4 42°; C3-C4-C5-S6 -101°; C4-C5-S6-H14 -54°", "relative_energy_kj_per_mol": 13.2}

**C=C/C=C/CS(C)(=O)=O**

{"conformer": "1", "shape": "C1-C2-C3-C4 -180°; C3-C4-C5-S6 -117°; C4-C5-S6-C7 64°", "relative_energy_kj_per_mol": 0.0}
{"conformer": "2", "shape": "C1-C2-C3-C4 179°; C3-C4-C5-S6 82°; C4-C5-S6-C7 55°", "relative_energy_kj_per_mol": 5.6}
{"conformer": "3", "shape": "C1-C2-C3-C4 -180°; C3-C4-C5-S6 -108°; C4-C5-S6-C7 -175°", "relative_energy_kj_per_mol": 6.6}
{"conformer": "4", "shape": "C1-C2-C3-C4 -33°; C3-C4-C5-S6 -114°; C4-C5-S6-C7 65°", "relative_energy_kj_per_mol": 12.0}
{"conformer": "5", "shape": "C1-C2-C3-C4 -31°; C3-C4-C5-S6 118°; C4-C5-S6-C7 -63°", "relative_energy_kj_per_mol": 12.9}

**C=C/C=C\CS(C)(=O)=O**

{"conformer": "1", "shape": "C1-C2-C3-C4 178°; C3-C4-C5-S6 -109°; C4-C5-S6-C7 64°", "relative_energy_kj_per_mol": 0.0}
{"conformer": "2", "shape": "C1-C2-C3-C4 -176°; C3-C4-C5-S6 -86°; C4-C5-S6-C7 -54°", "relative_energy_kj_per_mol": 3.8}
{"conformer": "3", "shape": "C1-C2-C3-C4 -177°; C3-C4-C5-S6 -93°; C4-C5-S6-C7 -176°", "relative_energy_kj_per_mol": 6.4}
{"conformer": "4", "shape": "C1-C2-C3-C4 46°; C3-C4-C5-S6 -106°; C4-C5-S6-C7 -57°", "relative_energy_kj_per_mol": 12.2}
{"conformer": "5", "shape": "C1-C2-C3-C4 -46°; C3-C4-C5-S6 -126°; C4-C5-S6-C7 67°", "relative_energy_kj_per_mol": 12.5}